## Computed effects of one substituent (gas phase, 298.15 K, ±2 kJ/mol)

### Bond dissociation enthalpy

substituent	molecule	product	bond dissociation enthalpy (kJ/mol)
methoxymethyl	COCNC(=S)NC(C)(C)C	COCNC(=S)[N]C(C)(C)C + [H]	417
acetoxy	CC(=O)ONC(=S)NC(C)(C)C	CC(=O)ONC(=S)[N]C(C)(C)C + [H]	416
hydroxymethyl	CC(C)(C)NC(=S)NCO	CC(C)(C)[N]C(=S)NCO + [H]	411
cyclobutyl	CC(C)(C)NC(=S)NC1CCC1	CC(C)(C)[N]C(=S)NC1CCC1 + [H]	407
2-oxopropyl	CC(=O)CNC(=S)NC(C)(C)C	CC(=O)CNC(=S)[N]C(C)(C)C + [H]	414
H	CC(C)(C)NC(N)=S	CC(C)(C)[N]C(N)=S + [H]	407

### Deprotonation enthalpy

substituent	molecule	product	deprotonation enthalpy (kJ/mol)
carbamoyl	CCCSCC(N)=O	CCCS[CH-]C(N)=O	1513
formyl	CCCSCC=O	CCCS[CH-]C=O	1471
methoxycarbonyl	CCCSCC(=O)OC	CCCS[CH-]C(=O)OC	1499
cyano	CCCSCC#N	CCCS[CH-]C#N	1493
methylsulfonyl	CCCSCS(C)(=O)=O	CCCS[CH-]S(C)(=O)=O	1482
nitro	CCCSC[N+](=O)[O-]	CCCS[CH-][N+](=O)[O-]	1446
carboxy	CCCSCC(=O)O	CCCS[CH-]C(=O)O	1488
acetyl	CCCSCC(C)=O	CCCS[CH-]C(C)=O	1491

### Proton affinity

substituent	molecule	product	proton affinity (kJ/mol)
trifluoromethyl	CS(=O)(=O)c1ccncc1C(F)(F)F	CS(=O)(=O)c1cc[nH+]cc1C(F)(F)F	868
benzyl	CS(=O)(=O)c1ccncc1Cc1ccccc1	CS(=O)(=O)c1cc[nH+]cc1Cc1ccccc1	915
acetamido	CC(=O)Nc1cnccc1S(C)(=O)=O	CC(=O)Nc1c[nH+]ccc1S(C)(=O)=O	924
chloro	CS(=O)(=O)c1ccncc1Cl	CS(=O)(=O)c1cc[nH+]cc1Cl	880
vinyl	C=Cc1cnccc1S(C)(=O)=O	C=Cc1c[nH+]ccc1S(C)(=O)=O	907
hydroxy	CS(=O)(=O)c1ccncc1O	CS(=O)(=O)c1cc[nH+]cc1O	902
cyano	CS(=O)(=O)c1ccncc1C#N	CS(=O)(=O)c1cc[nH+]cc1C#N	852
hydroxymethyl	CS(=O)(=O)c1ccncc1CO	CS(=O)(=O)c1cc[nH+]cc1CO	909
amino	CS(=O)(=O)c1ccncc1N	CS(=O)(=O)c1cc[nH+]cc1N	919
acetyl	CC(=O)c1cnccc1S(C)(=O)=O	CC(=O)c1c[nH+]ccc1S(C)(=O)=O	889
methylsulfonyl	CS(=O)(=O)c1ccncc1S(C)(=O)=O	CS(=O)(=O)c1cc[nH+]cc1S(C)(=O)=O	877
formyl	CS(=O)(=O)c1ccncc1C=O	CS(=O)(=O)c1cc[nH+]cc1C=O	883